Isomers of C5H8BrNO3S, calculated (isolated molecules, 298.15 K, ±0.5 kcal/mol):

isomer	relative enthalpy (kcal/mol)
CS(=O)(=O)N1C[C@@H](Br)CC1=O	0.0
CS(=O)(=O)[C@@H]1CC(=O)N(Br)C1	22.0